# Proton affinities (calculated, gas phase, 298.15 K, ±2 kJ/mol)

## Brc1csc(C2CC2)n1

| ion formed | atom | proton affinity (kJ/mol) |
| --- | --- | --- |
| Brc1csc(C2CC2)[nH+]1 | N | 909.2 |

## Brc1csc(Cc2ccccc2)n1

| ion formed | atom | proton affinity (kJ/mol) |
| --- | --- | --- |
| Brc1csc(Cc2ccccc2)[nH+]1 | N | 924.7 |